# Calculated effects of one substituent (isolated molecules, 298.15 K, ±2 kJ/mol)

## Bond dissociation enthalpy

substituent  molecule              product                         bond dissociation enthalpy (kJ/mol)
aminomethyl  CC(CCN)c1ccccc1       [CH2]C(CCN)c1ccccc1 + [H]       424
acetamido    CC(=O)NCC(C)c1ccccc1  [CH2]C(CNC(C)=O)c1ccccc1 + [H]  425
methoxy      COCC(C)c1ccccc1       [CH2]C(COC)c1ccccc1 + [H]       425
formyl       CC(CC=O)c1ccccc1      [CH2]C(CC=O)c1ccccc1 + [H]      425
isopropyl    CC(C)CC(C)c1ccccc1    [CH2]C(CC(C)C)c1ccccc1 + [H]    425

substituent     molecule                 product                            bond dissociation enthalpy (kJ/mol)
isopropyl       CCCC(=O)N(C)CC(C)C       [CH2]N(CC(C)C)C(=O)CCC + [H]       383
2-furyl         CCCC(=O)N(C)Cc1ccco1     [CH2]N(Cc1ccco1)C(=O)CCC + [H]     386
vinyl           C=CCN(C)C(=O)CCC         [CH2]N(CC=C)C(=O)CCC + [H]         388
methylsulfonyl  CCCC(=O)N(C)CS(C)(=O)=O  [CH2]N(CS(C)(=O)=O)C(=O)CCC + [H]  395
bromo           CCCC(=O)N(C)CBr          [CH2]N(CBr)C(=O)CCC + [H]          398

## Deprotonation enthalpy

substituent    molecule               product                   deprotonation enthalpy (kJ/mol)
acetamido      CC(=O)NCNC(=O)C(N)N    CC(=O)NCNC(=O)[C-](N)N    1544
mercapto       NC(N)C(=O)NCS          N[C-](N)C(=O)NCS          1550
hydroxy        NC(N)C(=O)NCO          N[C-](N)C(=O)NCO          1551
benzyl         NC(N)C(=O)NCCc1ccccc1  N[C-](N)C(=O)NCCc1ccccc1  1570
dimethylamino  CN(C)CNC(=O)C(N)N      CN(C)CNC(=O)[C-](N)N      1575